**Conformers of COC(=O)CCCCCS(C)(=O)=O, computed (isolated molecules, atoms numbered as in the SMILES, hydrogens last, ±0.1 kcal/mol)**

conformer: shape | ΔE (kcal/mol)
1: C1-O2-C3-O4 1°; O2-C3-C5-C6 143°; C3-C5-C6-C7 -83°; C5-C6-C7-C8 59°; C6-C7-C8-C9 64° | 0.00
2: C1-O2-C3-O4 4°; O2-C3-C5-C6 61°; C3-C5-C6-C7 43°; C5-C6-C7-C8 56°; C6-C7-C8-C9 -176° | 0.62
3: C1-O2-C3-O4 2°; O2-C3-C5-C6 -160°; C3-C5-C6-C7 84°; C5-C6-C7-C8 -65°; C6-C7-C8-C9 -66° | 1.17
4: C1-O2-C3-O4 1°; O2-C3-C5-C6 75°; C3-C5-C6-C7 51°; C5-C6-C7-C8 57°; C6-C7-C8-C9 179° | 2.21
5: C1-O2-C3-O4 0°; O2-C3-C5-C6 -166°; C3-C5-C6-C7 70°; C5-C6-C7-C8 -173°; C6-C7-C8-C9 -56° | 2.38